Computed reaction enthalpies from bond strengths (isolated molecules, 298.15 K, bond dissociation enthalpies in kcal/mol, ±0.5 kcal/mol)

COC(=O)CC(C)(C)NC(C)=O + methane (C) -> acetone (CC(C)=O) + COC(=O)CC(C)(C)N
Broken: C-N in COC(=O)CC(C)(C)NC(C)=O 96.9, C-H in methane (C) 104.7
Formed: C-C in acetone (CC(C)=O) 84.2, N-H in COC(=O)CC(C)(C)N 101.8
ΔH = 201.6 - 186.0 = 15.6 kcal/mol

COC(=O)CC(C)(C)O + chlorine (ClCl) -> chloromethane (CCl) + COC(=O)CC(C)(O)Cl
Broken: C-C in COC(=O)CC(C)(C)O 85.5, Cl-Cl in chlorine (ClCl) 57.8
Formed: C-Cl in chloromethane (CCl) 83.6, C-Cl in COC(=O)CC(C)(O)Cl 83.6
ΔH = 143.3 - 167.2 = -23.9 kcal/mol

COC(=O)CC(C)(C)S + hydrogen peroxide (OO) -> COC(=O)O + CC(C)(S)CO
Broken: C-C in COC(=O)CC(C)(C)S 92.6, O-O in hydrogen peroxide (OO) 50.1
Formed: C-O in COC(=O)O 111.9, C-O in CC(C)(S)CO 95.3
ΔH = 142.7 - 207.2 = -64.5 kcal/mol